Calculated electron affinities of radicals (gas phase, 298.15 K, ±2 kJ/mol):

| radical | anion | electron affinity (kJ/mol) |
| --- | --- | --- |
| [C]#Cc1cncc(OC)c1 | [C-]#Cc1cncc(OC)c1 | 327.7 |
| C=C[C](N)C(=O)OCC=O | C=C[C-](N)C(=O)OCC=O | 164.0 |
| C=CC([NH])C(=O)OCC=O | C=CC([NH-])C(=O)OCC=O | 154.2 |
| C=CC(N)C(=O)O[CH]C=O | C=CC(N)C(=O)O[CH-]C=O | 206.6 |